## Isomers (calculated, isolated molecules, 298.15 K, from a machine-learned potential, ±0.8 kJ/mol)

### C6H11OP

| isomer | relative enthalpy (kJ/mol) |
| --- | --- |
| C=CCC[P@H][C@@H]1CO1 | 1 |
| C=CCC[P@H][C@H]1CO1 | 0 |

### C6H12ClF2N3

| isomer | relative enthalpy (kJ/mol) |
| --- | --- |
| NC[C@@]1(C(F)F)NC[C@@H](Cl)CN1 | 0 |
| NC[C@@]1(C(F)F)NC[C@H](Cl)CN1 | 15 |

### C5H8ClNO2

| isomer | relative enthalpy (kJ/mol) |
| --- | --- |
| O=[N+]([O-])[C@H]1CC[C@@H]1CCl | 0 |
| O=[N+]([O-])[C@H]1CC[C@H]1CCl | 9 |

### C4H6ClFO

| isomer | relative enthalpy (kJ/mol) |
| --- | --- |
| O/C(=C/CCl)CF | 9 |
| O/C(=C\CCl)CF | 0 |